**Enthalpies of homolysis (computed, gas phase, 298.15 K, some bonds left out, ±2 kJ/mol)**

CN(C)c1cncc(C2CC2)c1:

bond,radicals formed,enthalpy of homolysis (kJ/mol)
C-C,CN(C)c1c[c]cnc1 + [CH]1CC1,470.9
C-H,CN(C)c1[c]c(C2CC2)cnc1 + hydrogen atom ([H]),461.7
C-H,CN(C)c1cncc(C2[CH]C2)c1 + hydrogen atom ([H]),452.8
C-H,CN(C)c1cn[c]c(C2CC2)c1 + hydrogen atom ([H]),447.8
C-H,CN(C)c1[c]ncc(C2CC2)c1 + hydrogen atom ([H]),437.4
C-H,CN(C)c1cncc([C]2CC2)c1 + hydrogen atom ([H]),410.3
C-N,C[N]C + [c]1cncc(C2CC2)c1,395.2
C-H,[CH2]N(C)c1cncc(C2CC2)c1 + hydrogen atom ([H]),376.7
C-N,methyl radical ([CH3]) + C[N]c1cncc(C2CC2)c1,293.3

C#CCCNC(=O)CN:

bond,radicals formed,enthalpy of homolysis (kJ/mol)
C-H,[C]#CCCNC(=O)CN + hydrogen atom ([H]),556.2
C-C,[C]#C + [CH2]CNC(=O)CN,529.6
N-H,C#CCC[N]C(=O)CN + hydrogen atom ([H]),462.6
N-H,C#CCCNC(=O)C[NH] + hydrogen atom ([H]),417.8
C-N,C#CC[CH2] + [NH]C(=O)CN,415.2
C-N,C#CCC[NH] + NC[C]=O,411.2
C-H,C#CC[CH]NC(=O)CN + hydrogen atom ([H]),396.9
C-H,C#C[CH]CNC(=O)CN + hydrogen atom ([H]),380.1
C-H,C#CCCNC(=O)[CH]N + hydrogen atom ([H]),363.3
C-N,C#CCCNC([CH2])=O + amino radical ([NH2]),351.7
C-C,C#CCCN[C]=O + [CH2]N,347.0
C-C,C#C[CH2] + [CH2]NC(=O)CN,304.4

CCN1CCOC([N+](=O)[O-])C1:

bond,radicals formed,enthalpy of homolysis (kJ/mol)
C-H,[CH2]CN1CCOC([N+](=O)[O-])C1 + hydrogen atom ([H]),424.0
C-H,CCN1C[CH]OC([N+](=O)[O-])C1 + hydrogen atom ([H]),422.9
C-H,CCN1[CH]COC([N+](=O)[O-])C1 + hydrogen atom ([H]),402.1
C-H,C[CH]N1CCOC([N+](=O)[O-])C1 + hydrogen atom ([H]),389.5
C-C,methyl radical ([CH3]) + [CH2]N1CCOC([N+](=O)[O-])C1,347.5
C-N,ethyl radical ([CH2]C) + O=[N+]([O-])C1C[N]CCO1,344.2
C-N,CCN1C[CH]OCC1 + O=[N+][O-],254.1

O=Cc1ccc(C2CC2)nc1:

bond,radicals formed,enthalpy of homolysis (kJ/mol)
C-H,O=Cc1c[c]c(C2CC2)nc1 + hydrogen atom ([H]),473.6
C-H,O=Cc1[c]cc(C2CC2)nc1 + hydrogen atom ([H]),473.3
C-C,O=Cc1cc[c]nc1 + [CH]1CC1,468.8
C-H,O=Cc1ccc(C2[CH]C2)nc1 + hydrogen atom ([H]),456.2
C-H,O=Cc1[c]nc(C2CC2)cc1 + hydrogen atom ([H]),447.4
C-H,O=Cc1ccc([C]2CC2)nc1 + hydrogen atom ([H]),420.2
C-C,formyl radical ([CH]=O) + [c]1ccc(C2CC2)nc1,418.8
C-H,O=[C]c1ccc(C2CC2)nc1 + hydrogen atom ([H]),380.8

CNC(=O)CBr:

bond,radicals formed,enthalpy of homolysis (kJ/mol)
N-H,C[N]C(=O)CBr + hydrogen atom ([H]),455.6
C-N,C[NH] + O=[C]CBr,408.6
C-N,methyl radical ([CH3]) + [NH]C(=O)CBr,406.9
C-H,CNC(=O)[CH]Br + hydrogen atom ([H]),395.6
C-H,[CH2]NC(=O)CBr + hydrogen atom ([H]),392.9
C-C,CN[C]=O + [CH2]Br,363.0
C-Br,[CH2]C(=O)NC + bromine atom ([Br]),278.6

O=C(O)C1CCCC(OP(=O)(O)O)C1:

bond,radicals formed,enthalpy of homolysis (kJ/mol)
O-P,O=C(O)C1CCCC(O[P](=O)O)C1 + hydroxyl radical ([OH]),515.0
O-P,[O]C1CCCC(C(=O)O)C1 + O=[P](O)O,479.5
O-H,[O]P(=O)(O)OC1CCCC(C(=O)O)C1 + hydrogen atom ([H]),478.2
C-O,O=[C]C1CCCC(OP(=O)(O)O)C1 + hydroxyl radical ([OH]),457.3
O-H,[O]C(=O)C1CCCC(OP(=O)(O)O)C1 + hydrogen atom ([H]),448.7
C-H,O=C(O)C1[CH]CCC(OP(=O)(O)O)C1 + hydrogen atom ([H]),418.9
C-H,O=C(O)C1CC[CH]C(OP(=O)(O)O)C1 + hydrogen atom ([H]),417.8
C-H,O=C(O)C1C[CH]CC(OP(=O)(O)O)C1 + hydrogen atom ([H]),416.9
C-H,O=C(O)C1[CH]C(OP(=O)(O)O)CCC1 + hydrogen atom ([H]),414.8
C-H,O=C(O)C1CCC[C](OP(=O)(O)O)C1 + hydrogen atom ([H]),411.9
C-O,O=C(O)C1C[CH]CCC1 + [O]P(=O)(O)O,400.1
C-H,O=C(O)[C]1CCCC(OP(=O)(O)O)C1 + hydrogen atom ([H]),387.2
C-C,O=[C]O + O=P(O)(O)OC1C[CH]CCC1,383.1

C=Cc1ccc(CC(=O)O)cc1:

bond,radicals formed,enthalpy of homolysis (kJ/mol)
C-C,vinyl radical ([CH]=C) + O=C(O)Cc1cc[c]cc1,486.0
C-H,C=Cc1[c]cc(CC(=O)O)cc1 + hydrogen atom ([H]),472.9
C-H,C=Cc1c[c]c(CC(=O)O)cc1 + hydrogen atom ([H]),472.2
C-H,[CH]=Cc1ccc(CC(=O)O)cc1 + hydrogen atom ([H]),464.2
O-H,C=Cc1ccc(CC([O])=O)cc1 + hydrogen atom ([H]),456.3
C-O,C=Cc1ccc(C[C]=O)cc1 + hydroxyl radical ([OH]),455.1
C-H,C=[C]c1ccc(CC(=O)O)cc1 + hydrogen atom ([H]),431.5
C-C,C=Cc1cc[c]cc1 + [CH2]C(=O)O,411.5
C-H,C=Cc1ccc([CH]C(=O)O)cc1 + hydrogen atom ([H]),344.7
C-C,[CH2]c1ccc(C=C)cc1 + O=[C]O,326.3

CS(=O)(=O)c1ccncc1C(F)(F)F:

bond,radicals formed,enthalpy of homolysis (kJ/mol)
C-F,CS(=O)(=O)c1ccncc1[C](F)F + fluorine atom ([F]),488.6
C-H,CS(=O)(=O)c1[c]cncc1C(F)(F)F + hydrogen atom ([H]),483.1
C-H,CS(=O)(=O)c1ccn[c]c1C(F)(F)F + hydrogen atom ([H]),453.8
C-H,CS(=O)(=O)c1c[c]ncc1C(F)(F)F + hydrogen atom ([H]),453.6
C-C,CS(=O)(=O)c1[c]cncc1 + F[C](F)F,438.9
C-H,[CH2]S(=O)(=O)c1ccncc1C(F)(F)F + hydrogen atom ([H]),436.3
C-S,C[S](=O)=O + FC(F)(F)c1[c]ccnc1,314.8
C-S,methyl radical ([CH3]) + O=[S](=O)c1ccncc1C(F)(F)F,301.8